## Torsional profiles, computed (isolated molecules, the rest relaxed at each angle, atoms numbered as in the SMILES, hydrogens last, ±0.1 kcal/mol)

### CC[C@@H](N)C#N

C1-C2-C3-N4 angle (degrees)	energy (kcal/mol)
0	5.6
60	0.4
120	3.7
180	0.0
240	4.5
300	0.2

### FC(F)(F)CO[SiH3]

C2-C5-O6-Si7 angle (degrees)	energy (kcal/mol)
0	2.7
60	0.4
120	0.5
180	0.4
240	0.5
300	0.4

### COC(=O)[C@@H]1C=N1

O2-C3-C5-C6 angle (degrees)	energy (kcal/mol)
0	1.0
60	2.3
120	5.5
180	0.4
240	2.1
300	6.0

### CC#Cc1cc(-c2ccc(C#N)cc2)[nH]n1

C5-C6-C7-C8 angle (degrees)	energy (kcal/mol)
0	0.3
60	1.2
120	1.2
180	0.3
240	1.2
300	1.2

### C#CC[C@@H]1C=C1C(C)=O

C2-C3-C4-C5 angle (degrees)	energy (kcal/mol)
0	1.3
60	0.9
120	2.2
180	2.5
240	1.9
300	1.5

### C[S@@](=O)C1CCC1

C1-S2-C4-C5 angle (degrees)	energy (kcal/mol)
0	5.4
60	3.4
120	5.6
180	1.5
240	4.0
300	0.0